# Reaction enthalpies from bond strengths, computed (isolated molecules, 298.15 K, bond dissociation enthalpies in kcal/mol, machine-learned potential, ±0.6 kcal/mol)

O=C(C=C(O)CO)Cc1ccccc1 + hydrogen peroxide (OO) -> OC=C(O)CO + carboxymethylbenzene (O=C(O)Cc1ccccc1): ΔH -60.3 kcal/mol
  broken: C-C in O=C(C=C(O)CO)Cc1ccccc1 109.3, O-O in hydrogen peroxide (OO) 50.1
  formed: C-O in OC=C(O)CO 110.9, C-O in carboxymethylbenzene (O=C(O)Cc1ccccc1) 108.8

Cc1ccc2ccccc2n1 + hydrogen bromide (Br) -> Cc1ccc2ccc(Br)cc2n1 + hydrogen ([H][H]): ΔH 13.7 kcal/mol
  broken: C-H in Cc1ccc2ccccc2n1 112.6, Br-H in hydrogen bromide (Br) 87.2
  formed: C-Br in Cc1ccc2ccc(Br)cc2n1 82.0, H-H in hydrogen ([H][H]) 104.1

CS(=O)(=O)c1ccnc(Br)c1 + chlorine (ClCl) -> hydrogen chloride (Cl) + O=S(=O)(CCl)c1ccnc(Br)c1: ΔH -22.6 kcal/mol
  broken: H-C in CS(=O)(=O)c1ccnc(Br)c1 104.6, Cl-Cl in chlorine (ClCl) 57.8
  formed: H-Cl in hydrogen chloride (Cl) 103.0, C-Cl in O=S(=O)(CCl)c1ccnc(Br)c1 82.0

CCc1ccccc1OC(C)=O + chloromethane (CCl) -> methane (C) + CCc1ccccc1OC(=O)CCl: ΔH 1.3 kcal/mol
  broken: H-C in CCc1ccccc1OC(C)=O 98.6, C-Cl in chloromethane (CCl) 83.6
  formed: H-C in methane (C) 104.7, C-Cl in CCc1ccccc1OC(=O)CCl 76.2